**Geometry, calculated (gas phase, Å, at the energy minimum)**

**CC(C)([C@@H]1CCNC[C@@H](OC(F)(F)F)C1)[Si](C)(C)C, C13H26F3NOSi**

Rotational constants (GHz): 0.427, 0.282, 0.200

45
CC(C)([C@@H]1CCNC[C@@H](OC(F)(F)F)C1)[Si](C)(C)C C13H26F3NOSi
C -0.797 -1.305 2.339
C 0.103 -0.382 1.497
C 1.497 -0.379 2.138
C 0.148 -0.898 0.028
C 0.349 -2.419 -0.053
C 0.701 -2.939 -1.445
N -0.037 -2.260 -2.507
C 0.720 -1.188 -3.124
C 0.801 0.065 -2.269
O -0.490 0.739 -2.255
C -0.614 1.771 -3.084
F -1.839 2.256 -2.973
F 0.249 2.764 -2.815
F -0.410 1.444 -4.371
C 1.194 -0.146 -0.814
Si -0.678 1.362 1.621
C -2.352 1.370 0.788
C -0.906 1.799 3.431
C 0.367 2.736 0.885
H -0.910 -0.921 3.353
H -0.366 -2.303 2.424
H -1.793 -1.408 1.904
H 1.439 -0.059 3.180
H 2.192 0.289 1.629
H 1.936 -1.380 2.137
H -0.829 -0.696 -0.414
H -0.569 -2.907 0.274
H 1.139 -2.736 0.634
H 1.782 -2.845 -1.618
H 0.474 -4.004 -1.485
H -0.308 -2.921 -3.219
H 1.760 -1.489 -3.331
H 0.258 -0.925 -4.073
H 1.524 0.738 -2.733
H 2.155 -0.666 -0.791
H 1.373 0.841 -0.393
H -3.032 0.645 1.239
H -2.810 2.356 0.887
H -2.274 1.147 -0.276
H -1.608 1.138 3.938
H 0.037 1.776 3.981
H -1.301 2.814 3.505
H -0.026 3.694 1.232
H 0.341 2.751 -0.204
H 1.410 2.680 1.203

**CC(C)([C@@H]1CCNC[C@H](OC(F)(F)F)C1)[Si](C)(C)C, C13H26F3NOSi**

Rotational constants (GHz): 0.489, 0.232, 0.196

45
CC(C)([C@@H]1CCNC[C@H](OC(F)(F)F)C1)[Si](C)(C)C C13H26F3NOSi
C 0.686 1.169 -2.309
C 1.137 0.659 -0.929
C 2.440 1.408 -0.603
C 0.073 1.037 0.140
C 0.375 0.456 1.526
C -0.122 1.334 2.678
N -1.551 1.367 2.941
C -2.402 1.722 1.827
C -2.477 0.714 0.675
O -2.548 -0.608 1.293
C -3.551 -1.382 0.886
F -3.543 -1.599 -0.437
F -3.454 -2.552 1.495
F -4.755 -0.864 1.172
C -1.354 0.744 -0.352
Si 1.546 -1.206 -1.072
C 2.512 -1.460 -2.658
C 2.627 -1.811 0.334
C 0.032 -2.307 -1.150
H 1.503 1.105 -3.027
H -0.157 0.614 -2.720
H 0.394 2.222 -2.241
H 2.269 2.487 -0.666
H 2.818 1.191 0.395
H 3.230 1.161 -1.314
H 0.152 2.130 0.242
H 1.455 0.366 1.647
H -0.036 -0.552 1.625
H 0.358 1.012 3.604
H 0.208 2.361 2.495
H -1.850 0.472 3.305
H -3.411 1.858 2.215
H -2.077 2.684 1.421
H -3.418 0.875 0.148
H -1.387 -0.205 -0.884
H -1.629 1.507 -1.084
H 3.411 -0.842 -2.696
H 1.915 -1.236 -3.543
H 2.828 -2.502 -2.728
H 2.087 -1.874 1.278
H 3.500 -1.174 0.484
H 2.990 -2.813 0.095
H -0.555 -2.275 -0.231
H -0.627 -2.054 -1.981
H 0.359 -3.339 -1.296